Geometry (calculated, gas phase, Å, at the energy minimum)

COOC/C=C\CC(N)=O, C6H11NO3

Rotational constants (GHz): 2.314, 0.710, 0.582

21
COOC/C=C\CC(N)=O C6H11NO3
C 0.366 -3.353 -0.240
O 0.670 -2.117 -0.859
O 0.140 -1.098 0.031
C 1.277 -0.423 0.583
C 0.736 0.647 1.479
C 0.198 1.786 1.032
C 0.041 2.168 -0.409
C -1.431 2.114 -0.806
N -1.880 0.870 -1.108
O -2.127 3.109 -0.845
H 0.762 -4.108 -0.916
H -0.710 -3.478 -0.130
H 0.853 -3.434 0.733
H 1.873 -0.018 -0.235
H 1.882 -1.140 1.137
H 0.754 0.456 2.543
H -0.197 2.492 1.752
H 0.366 3.194 -0.565
H 0.617 1.506 -1.054
H -1.320 0.064 -0.879
H -2.869 0.760 -1.243

c1cnnc(S[C@@H]2CC[C@@H]3CCCC[C@@H]3S2)c1, C13H18N2S2

Rotational constants (GHz): 1.064, 0.187, 0.169

35
c1cnnc(S[C@@H]2CC[C@@H]3CCCC[C@@H]3S2)c1 C13H18N2S2
C 4.232 -3.612 -2.114
C 3.855 -2.811 -3.199
N 2.846 -1.956 -3.159
N 2.132 -1.832 -2.031
C 2.441 -2.573 -0.972
S 1.495 -2.415 0.499
C 0.256 -1.193 0.000
C 0.780 0.228 0.077
C -0.243 1.243 -0.442
C -1.712 0.904 -0.138
C -2.578 2.170 -0.125
C -2.318 3.049 1.097
C -2.465 2.260 2.395
C -1.570 1.022 2.391
C -1.912 0.157 1.182
S -1.106 -1.481 1.171
C 3.505 -3.493 -0.961
H 5.065 -4.295 -2.194
H 4.383 -2.853 -4.141
H -0.051 -1.443 -1.013
H 1.692 0.295 -0.515
H 1.044 0.430 1.116
H -0.142 1.331 -1.525
H 0.010 2.221 -0.031
H -2.077 0.248 -0.933
H -2.405 2.738 -1.043
H -3.631 1.875 -0.129
H -1.310 3.468 1.049
H -3.004 3.896 1.090
H -3.506 1.943 2.509
H -2.230 2.892 3.252
H -1.704 0.442 3.305
H -0.520 1.320 2.355
H -2.973 -0.101 1.253
H 3.720 -4.072 -0.074

c1cnnc(S[C@@H]2CC[C@@H]3CCCC[C@H]3S2)c1, C13H18N2S2

Rotational constants (GHz): 1.096, 0.182, 0.178

35
c1cnnc(S[C@@H]2CC[C@@H]3CCCC[C@H]3S2)c1 C13H18N2S2
C 1.369 -2.984 4.628
C 0.634 -4.083 4.167
N -0.209 -4.022 3.149
N -0.389 -2.857 2.512
C 0.282 -1.780 2.907
S 0.002 -0.251 2.092
C -1.179 -0.732 0.786
C -0.530 -1.494 -0.365
C 0.453 -0.662 -1.177
C -0.163 0.578 -1.815
C 0.865 1.319 -2.668
C 0.281 2.572 -3.310
C -0.297 3.504 -2.251
C -1.332 2.780 -1.396
C -0.731 1.528 -0.764
S -2.037 0.752 0.230
C 1.193 -1.792 3.979
H 2.046 -3.084 5.463
H 0.722 -5.055 4.631
H -1.931 -1.352 1.269
H -1.339 -1.844 -1.011
H -0.037 -2.375 0.046
H 0.881 -1.291 -1.961
H 1.285 -0.352 -0.537
H -0.996 0.268 -2.459
H 1.254 0.642 -3.432
H 1.713 1.598 -2.032
H 1.043 3.088 -3.895
H -0.513 2.283 -4.005
H -0.749 4.380 -2.716
H 0.511 3.866 -1.608
H -1.719 3.437 -0.616
H -2.180 2.483 -2.020
H 0.076 1.826 -0.086
H 1.717 -0.891 4.264